## Vibrations, calculated (isolated molecules, harmonic)

### O=C(Cc1ccccc1)SCCc1ccccc1, C16H16OS

Harmonic vibrations (cm^-1): 29, 32, 42, 50, 56, 83, 112, 125, 202, 213, 247, 303, 354, 360, 396, 409, 412, 473, 496, 506, 514, 574, 626, 628, 631, 684, 696, 711, 715, 758, 767, 776, 834, 857, 861, 888, 929, 935, 940, 958, 987, 988, 1004, 1007, 1017, 1019, 1022, 1049, 1050, 1056, 1100, 1107, 1163, 1173, 1174, 1197, 1200, 1210, 1221, 1225, 1236, 1296, 1310, 1334, 1336, 1359, 1365, 1371, 1450, 1478, 1486, 1489, 1497, 1531, 1532, 1632, 1632, 1650, 1654, 1734, 3041, 3063, 3066, 3107, 3125, 3129, 3161, 3169, 3176, 3180, 3182, 3188, 3192, 3197, 3204, 3207
Zero-point energy: 729.2 kJ/mol
Entropy at 298.15 K (vibrations below 60 cm^-1 counted as 60): 542.5 J/(mol K)
Rotational constants (GHz): 0.490, 0.353, 0.242

### C=COC(=O)CO, C4H6O3

Harmonic vibrations (cm^-1): 61, 90, 133, 173, 325, 337, 407, 475, 571, 716, 729, 895, 901, 983, 987, 1044, 1132, 1166, 1259, 1262, 1318, 1326, 1428, 1476, 1502, 1702, 1806, 3039, 3074, 3178, 3241, 3281, 3765
Zero-point energy: 261.9 kJ/mol
Entropy at 298.15 K (vibrations below 60 cm^-1 counted as 60): 362.7 J/(mol K)
Rotational constants (GHz): 9.380, 1.361, 1.197

### C=CC[C@H](C=C)OC/C=C/c1ccc(Cl)cc1, C15H17ClO

Harmonic vibrations (cm^-1): 8, 13, 28, 54, 57, 74, 87, 112, 130, 175, 214, 241, 261, 287, 311, 343, 357, 390, 408, 413, 438, 490, 498, 557, 597, 642, 652, 679, 694, 719, 812, 837, 843, 854, 875, 933, 936, 944, 951, 962, 981, 995, 999, 1014, 1018, 1022, 1033, 1062, 1079, 1116, 1122, 1128, 1155, 1168, 1199, 1232, 1253, 1280, 1288, 1306, 1317, 1323, 1328, 1330, 1356, 1375, 1386, 1410, 1438, 1443, 1455, 1478, 1502, 1532, 1614, 1643, 1691, 1698, 1706, 2984, 3016, 3033, 3089, 3090, 3133, 3134, 3145, 3147, 3159, 3164, 3180, 3195, 3214, 3215, 3236, 3248
Zero-point energy: 734.1 kJ/mol
Entropy at 298.15 K (vibrations below 60 cm^-1 counted as 60): 571.2 J/(mol K)
Rotational constants (GHz): 0.838, 0.153, 0.140

### CC#CCO[SiH3], C4H8OSi

Harmonic vibrations (cm^-1): 19, 40, 98, 152, 189, 208, 327, 358, 526, 721, 738, 756, 789, 962, 980, 991, 1028, 1056, 1060, 1126, 1177, 1290, 1403, 1420, 1490, 1492, 1509, 2237, 2258, 2286, 2317, 3033, 3051, 3098, 3126, 3128
Zero-point energy: 277.8 kJ/mol
Entropy at 298.15 K (vibrations below 60 cm^-1 counted as 60): 384.0 J/(mol K)
Rotational constants (GHz): 5.477, 1.428, 1.178

### CN(C)[C@H]1C[C@H](N)C(=O)O1, C6H12N2O2

Harmonic vibrations (cm^-1): 70, 89, 128, 218, 242, 246, 262, 270, 298, 354, 408, 430, 504, 583, 602, 709, 777, 799, 826, 920, 930, 964, 1016, 1043, 1073, 1106, 1124, 1151, 1182, 1191, 1204, 1256, 1264, 1318, 1340, 1350, 1374, 1426, 1433, 1445, 1480, 1493, 1499, 1510, 1517, 1531, 1669, 1835, 2984, 3002, 3060, 3072, 3090, 3095, 3110, 3129, 3135, 3146, 3491, 3574
Zero-point energy: 498.5 kJ/mol
Entropy at 298.15 K (vibrations below 60 cm^-1 counted as 60): 409.6 J/(mol K)
Rotational constants (GHz): 2.437, 0.965, 0.843

### CN(C)[C@H]1C[C@@H](N)C(=O)O1, C6H12N2O2

Harmonic vibrations (cm^-1): 66, 75, 114, 188, 208, 222, 247, 265, 331, 351, 398, 434, 525, 558, 611, 642, 739, 794, 865, 907, 921, 991, 1021, 1046, 1073, 1121, 1131, 1165, 1182, 1193, 1214, 1247, 1263, 1322, 1328, 1346, 1372, 1428, 1443, 1449, 1485, 1492, 1498, 1512, 1514, 1530, 1671, 1838, 3000, 3007, 3035, 3064, 3080, 3090, 3104, 3130, 3142, 3150, 3494, 3575
Zero-point energy: 497.7 kJ/mol
Entropy at 298.15 K (vibrations below 60 cm^-1 counted as 60): 416.4 J/(mol K)
Rotational constants (GHz): 2.552, 0.887, 0.781